Computed geometry (gas phase, Å, at the energy minimum):

C=C[C@@H](OC/C=C/[S@@](C)=O)c1ccc(OC)cc1, C14H18O3S:

36
C14H18O3S
C 3.08 0.43 1.11
C 2.31 0.59 0.03
C 0.92 0.05 -0.11
O 0.57 -0.62 1.09
C -0.58 -1.43 0.95
C -0.29 -2.77 0.35
C 0.93 -3.22 0.09
S 1.12 -4.82 -0.66
C 2.05 -5.55 0.69
O -0.21 -5.47 -0.66
C -0.06 1.15 -0.44
C -0.71 1.20 -1.67
C -1.62 2.21 -1.97
C -1.89 3.19 -1.02
O -2.80 4.13 -1.39
C -3.11 5.13 -0.44
C -1.25 3.16 0.22
C -0.34 2.14 0.49
H 4.07 0.85 1.15
H 2.72 -0.12 1.97
H 2.68 1.14 -0.82
H 0.91 -0.66 -0.95
H -0.99 -1.56 1.95
H -1.34 -0.91 0.36
H -1.14 -3.42 0.13
H 1.83 -2.65 0.26
H 1.44 -5.51 1.59
H 2.98 -4.99 0.83
H 2.27 -6.57 0.41
H -0.51 0.43 -2.41
H -2.13 2.24 -2.92
H -3.53 4.70 0.47
H -2.23 5.73 -0.19
H -3.85 5.77 -0.91
H -1.45 3.91 0.97
H 0.16 2.12 1.46

Rotational constants (GHz): 0.829, 0.144, 0.132

C=C[C@@H](OC/C=C\[S@@](C)=O)c1ccc(OC)cc1, C14H18O3S:

36
C14H18O3S
C 2.03 -0.46 1.79
C 1.79 -0.52 0.48
C 0.57 0.07 -0.17
O 0.94 1.05 -1.13
C 1.43 2.25 -0.54
C 0.30 3.04 0.05
C 0.18 3.43 1.32
S 1.36 3.01 2.58
C 1.53 4.67 3.22
O 0.60 2.24 3.60
C -0.26 -0.98 -0.88
C -0.84 -0.73 -2.12
C -1.63 -1.69 -2.74
C -1.86 -2.92 -2.12
O -2.64 -3.79 -2.81
C -2.88 -5.04 -2.21
C -1.29 -3.18 -0.88
C -0.50 -2.21 -0.27
H 2.92 -0.90 2.21
H 1.34 0.03 2.47
H 2.49 -1.00 -0.20
H -0.04 0.54 0.61
H 2.20 2.03 0.20
H 1.88 2.81 -1.36
H -0.52 3.26 -0.64
H -0.70 3.95 1.68
H 1.97 5.31 2.46
H 2.20 4.61 4.08
H 0.55 5.03 3.53
H -0.66 0.21 -2.61
H -2.07 -1.50 -3.71
H -3.40 -4.93 -1.26
H -3.51 -5.60 -2.90
H -1.95 -5.59 -2.05
H -1.46 -4.12 -0.38
H -0.06 -2.42 0.70

Rotational constants (GHz): 0.971, 0.147, 0.140

C=C[C@@H](OC/C=C\[S@](C)=O)c1ccc(OC)cc1, C14H18O3S:

36
C14H18O3S
C 0.26 3.20 -3.28
C -0.51 2.27 -2.73
C -0.01 1.10 -1.94
O 1.41 1.14 -1.95
C 2.02 0.08 -1.23
C 1.72 -1.26 -1.85
C 1.31 -2.35 -1.21
S 0.93 -2.42 0.52
C 2.19 -3.63 0.94
O -0.37 -3.12 0.62
C -0.57 1.10 -0.53
C -1.28 0.01 -0.05
C -1.74 -0.02 1.27
C -1.49 1.05 2.11
O -1.89 1.13 3.40
C -2.61 0.02 3.91
C -0.78 2.16 1.63
C -0.33 2.18 0.32
H 1.33 3.16 -3.21
H -0.18 4.02 -3.83
H -1.59 2.33 -2.81
H -0.35 0.18 -2.43
H 1.71 0.09 -0.18
H 3.09 0.27 -1.28
H 1.86 -1.30 -2.93
H 1.10 -3.28 -1.73
H 2.03 -4.52 0.32
H 2.05 -3.88 1.99
H 3.17 -3.21 0.77
H -1.46 -0.84 -0.68
H -2.26 -0.90 1.61
H -2.01 -0.89 3.87
H -3.54 -0.13 3.36
H -2.84 0.26 4.94
H -0.60 2.99 2.30
H 0.23 3.04 -0.04

Rotational constants (GHz): 0.374, 0.356, 0.202